Calculated bonds broken and formed (gas phase, 298.15 K, bond dissociation enthalpies in kJ/mol, ±1.8 kJ/mol)

N#CCCF + OO -> N#CCC(O)F + O
Broken: C-H in N#CCCF 422, O-O in OO 210
Formed: C-O in N#CCC(O)F 439, H-O in O 496
ΔH = 632 - 935 = -303 kJ/mol